Calculated proton affinities of O=C1CC(Cc2ccccc2)CCN1C(F)(F)F (gas phase, 298.15 K, machine-learned potential, ±0.03 eV):

ion formed,atom,proton affinity (eV)
[OH+]=C1CC(Cc2ccccc2)CCN1C(F)(F)F,O,9.076